Reaction enthalpies from bond strengths (computed, isolated molecules, 298.15 K, bond dissociation enthalpies in kcal/mol, machine-learned potential, ±0.5 kcal/mol):

CSCCCS + OO (hydrogen peroxide) -> OCS + CSCCO: ΔH -51.0 kcal/mol
  broken: C-C in CSCCCS 83.0, O-O in OO (hydrogen peroxide) 50.1
  formed: C-O in OCS 89.1, C-O in CSCCO 95.0

N#Cc1cscc1C=O + N (ammonia) -> NC=O (formamide) + N#Cc1ccsc1: ΔH -8.2 kcal/mol
  broken: C-C in N#Cc1cscc1C=O 101.3, N-H in N (ammonia) 107.2
  formed: C-N in NC=O (formamide) 99.4, C-H in N#Cc1ccsc1 117.3